Bonds broken and formed (computed, isolated molecules, 298.15 K, bond dissociation enthalpies in kJ/mol, from a machine-learned potential, ±2 kJ/mol):

CC(CS)CBr + bromine (BrBr) -> hydrogen bromide (Br) + CC(Br)(CS)CBr: ΔH -58.2 kJ/mol
  broken: H-C in CC(CS)CBr 388.2, Br-Br in bromine (BrBr) 192.5
  formed: H-Br in hydrogen bromide (Br) 364.7, C-Br in CC(Br)(CS)CBr 274.2

CC(CS)CC(F)(F)F + ammonia (N) -> CC(N)CC(F)(F)F + methanethiol (CS): ΔH 34.5 kJ/mol
  broken: C-C in CC(CS)CC(F)(F)F 342.7, N-H in ammonia (N) 448.6
  formed: C-N in CC(N)CC(F)(F)F 360.1, C-H in methanethiol (CS) 396.7

CC(CS)CN(C)C + chloromethane (CCl) -> methanethiol (CS) + CC(CCl)CN(C)C: ΔH -1.9 kJ/mol
  broken: S-C in CC(CS)CN(C)C 318.6, C-Cl in chloromethane (CCl) 349.7
  formed: S-C in methanethiol (CS) 311.1, C-Cl in CC(CCl)CN(C)C 359.1

CC(CS)CS + hydrogen chloride (Cl) -> CC(Cl)CS + methanethiol (CS): ΔH 24.1 kJ/mol
  broken: C-C in CC(CS)CS 341.4, Cl-H in hydrogen chloride (Cl) 431.1
  formed: C-Cl in CC(Cl)CS 351.7, C-H in methanethiol (CS) 396.7